# Reaction thermochemistry, calculated (isolated molecules, 298.15 K, ±0.03 eV)

reaction: type, reaction enthalpy (eV), ΔG (eV)
O=[N+]([O-])c1nnnn1B(O)O + O ⇌ OB(O)n1cnnn1 + O[N+](=O)[O-]: reverse of the nitration of the aromatic ring with nitric acid, 0.578, 0.534
C=CC(Cl)(OC(C)=O)C(C)C + Cl ⇌ C=CC(OC(C)=O)C(C)C + ClCl: reverse of the chlorination of a saturated carbon, 1.181, 1.108
O=C(CC(F)(F)Cl)SCB(O)O + Cl ⇌ O=C(CC(F)F)SCB(O)O + ClCl: reverse of the chlorination of a saturated carbon, 1.161, 1.118
NC1CCN(OCCl)C1 + Cl ⇌ CON1CCC(N)C1 + ClCl: reverse of the chlorination of a saturated carbon, 1.390, 1.355
C=CCC(C)=O + CC(=O)CO ⇌ CC(=O)CC=CC(=O)CO + C: reverse of the exchange of groups with methane, -0.254, -0.122
O=C(O)NCC(F)(F)F + OCCc1ccccc1 ⇌ O=C(NCC(F)(F)F)OCCc1ccccc1 + O: reverse of the hydrolysis of the C(=O)-O bond, -0.176, -0.048
C=Cc1cnc(CO)cn1 ⇌ C#Cc1cnc(CO)cn1 + [H][H]: reverse of the hydrogenation of the C#C bond to C=C, 1.933, 1.543
NC(=O)NOc1ccccc1Cl + Cl ⇌ NC(=O)NOc1ccccc1 + ClCl: reverse of the chlorination of the aromatic ring, 1.193, 1.160
CNCNC(C)=O + NCCC(=O)O ⇌ CC(=O)NCN(C)C(=O)CCN + O: reverse of the hydrolysis of the C(=O)-N bond, -0.344, -0.262
CC + CC(C)CC(=O)Nc1cccc(C(C)C)c1 ⇌ CC(C)CC(=O)Nc1cccc(C(C)(C)C)c1 + C: reverse of the exchange of groups with methane, -0.165, -0.086
C#CC(Cl)c1ccc(Cc2ccccc2)[nH]1 + Cl ⇌ C#CCc1ccc(Cc2ccccc2)[nH]1 + ClCl: reverse of the chlorination of a saturated carbon, 1.145, 1.114
Nc1cccc(C(Br)Cc2ccco2)c1 ⇌ Nc1cccc(C=Cc2ccco2)c1 + Br: reverse of the addition of hydrogen bromide to the C=C bond, 0.483, 0.001